A distorted molecule: calculated positions (Å) and forces (eV/Å, ±0.009); atoms in the order of the SMILES, hydrogens last

N#C[C@H]1CC[C@@H]1N

Energy above the relaxed shape: 0.492 eV

15
positions, forces
N 0.661 1.546 2.840 0.138 0.111 0.450
C 0.239 1.185 1.829 -0.435 -0.388 -1.629
C -0.238 0.699 0.494 -0.686 0.117 1.792
C 0.394 1.213 -0.789 -1.186 -1.893 -0.034
C 0.213 -0.243 -1.369 1.786 0.782 -0.384
C 0.184 -0.726 0.069 -0.202 -1.300 0.575
N -0.654 -1.889 0.302 4.031 -1.357 3.845
H -1.345 0.776 0.476 0.626 0.004 -0.048
H 1.393 1.419 -0.615 1.944 0.544 0.080
H -0.116 1.993 -1.253 -0.605 1.355 -0.865
H -0.742 -0.362 -1.839 -0.528 -0.074 -0.246
H 1.026 -0.616 -2.040 -0.778 0.214 0.581
H 1.196 -0.953 0.478 -0.687 0.235 -0.461
H -0.595 -2.217 1.347 -0.053 0.864 -2.708
H -1.577 -1.802 0.115 -3.364 0.785 -0.947